Calculated positions (nm) and forces (kJ/mol/nm, ±9), distorted molecules. Atoms in the order of the SMILES, hydrogens last

C=C(C)[C@@H](C)O

Energy above the relaxed shape: 244.3 kJ/mol

atom x y z Fx Fy Fz
C1 0.1285 -0.0720 0.1131 2560 -2025 3329
C2 0.0342 -0.0141 0.0513 -4024 153 1870
C3 -0.1047 -0.0105 0.1208 -1570 2801 -768
C4 0.0542 0.0397 -0.0784 -3712 -1079 -1534
C5 -0.0517 -0.0263 -0.1708 1641 -967 -2907
O6 0.0077 0.1677 -0.0848 3720 5196 3229
H7 0.1178 -0.1114 0.2120 -568 -220 485
H8 0.2283 -0.0874 0.0864 1329 209 -1259
H9 -0.1835 -0.0741 0.0688 1051 839 466
H10 -0.1470 0.1098 0.1164 1006 -3317 64
H11 -0.1072 -0.0390 0.2281 510 141 -765
H12 0.1555 0.0220 -0.0999 1303 51 -1202
H13 -0.0171 0.0055 -0.2824 -1428 -263 2317
H14 -0.1626 0.0008 -0.1433 2423 -639 -641
H15 -0.0224 -0.1361 -0.1760 -1172 924 345
H16 0.0770 0.2228 -0.0120 -3069 -1798 -3029

C=C[C@@H]1CC[C@H]1Oc1ccccc1

Energy above the relaxed shape: 140.3 kJ/mol

atom x y z Fx Fy Fz
C1 0.3058 0.0808 0.2981 -226 945 -1189
C2 0.2498 0.0112 0.2022 -535 -3320 -1912
C3 0.2024 0.0570 0.0622 2725 -1826 939
C4 0.1912 0.2018 0.0319 -2337 1711 57
C5 0.0568 0.1658 -0.0546 2284 744 580
C6 0.0608 0.0375 0.0273 -3659 -550 -296
O7 0.0261 -0.0821 -0.0422 888 -248 278
C8 -0.1025 -0.1065 -0.0773 -214 619 -576
C9 -0.2085 -0.0150 -0.0497 28 -5251 -3032
C10 -0.3345 -0.0483 -0.1018 -938 1667 1494
C11 -0.3625 -0.1685 -0.1610 -159 -434 -608
C12 -0.2552 -0.2533 -0.1836 904 -256 -259
C13 -0.1216 -0.2250 -0.1547 -4103 3907 2197
H14 0.3193 0.1835 0.2761 212 1013 376
H15 0.3444 0.0383 0.3849 389 -524 1238
H16 0.2449 -0.1035 0.2139 -142 1734 -81
H17 0.2687 0.0077 -0.0218 -1188 692 1596
H18 0.1561 0.2694 0.1144 470 -888 -325
H19 0.2747 0.2482 -0.0132 684 474 -718
H20 -0.0224 0.2375 -0.0480 -553 86 232
H21 0.0822 0.1505 -0.1576 108 -279 -525
H22 -0.0128 0.0472 0.1116 936 -55 -186
H23 -0.1894 0.0738 -0.0127 689 3889 1909
H24 -0.4157 0.0243 -0.0795 538 -593 -393
H25 -0.4628 -0.1986 -0.1958 644 374 371
H26 -0.2732 -0.3473 -0.2270 -343 -1031 -584
H27 -0.0491 -0.2924 -0.1564 2901 -2601 -581

O=C(O)[C@@H](NCCl)[C@@H]1CO1

Energy above the relaxed shape: 564.1 kJ/mol

atom x y z Fx Fy Fz
O1 -0.1648 0.2037 0.0946 -18361 15354 -3553
C2 -0.0845 0.1448 0.1187 19339 -16019 6733
O3 -0.0142 0.1213 0.2534 -9543 8242 -1338
C4 -0.0438 0.0365 0.0243 5019 -3322 1987
N5 -0.0927 0.0571 -0.1015 -2275 2374 587
C6 -0.0985 -0.0528 -0.1770 -1458 -836 -6583
Cl7 -0.1951 -0.1957 -0.1303 -412 -363 665
C8 0.1222 0.0264 0.0033 -7186 -3932 6052
C9 0.1809 -0.0972 0.0257 4045 -4306 -53
O10 0.1742 -0.0109 0.1421 803 -93 -2508
H11 0.0492 0.0664 0.2524 7017 -6231 -1009
H12 -0.0805 -0.0665 0.0769 894 2055 -1081
H13 -0.1836 0.0997 -0.0874 -179 240 -707
H14 -0.0035 -0.0927 -0.2038 800 -261 216
H15 -0.1464 -0.0217 -0.2875 1105 -770 2802
H16 0.1584 0.0990 -0.0451 3006 5293 -3275
H17 0.1268 -0.2014 0.0388 894 2331 -522
H18 0.3016 -0.1105 -0.0239 -3506 247 1588